# Heats of reaction, calculated (isolated molecules, 298.15 K, ±0.7 kcal/mol)

reaction	ΔH (kcal/mol)	Gibbs energy of reaction (kcal/mol)
C=CC(SC=Cc1cccs1)C(=C)C + hydrogen bromide, Br -> C=CC(SC(Br)Cc1cccs1)C(=C)C	-13.0	-2.0
C=CC(SC=Cc1cccs1)C(=C)C + hydrogen bromide, Br -> C=C(C)C(CCBr)SC=Cc1cccs1	-16.5	-5.4
FCC1CSCS1 + hydrogen peroxide, OO -> O=S1CSC(CF)C1 + water, O	-50.7	-49.2
FCC1CSCS1 + chlorine, ClCl -> FCC1CSC(Cl)S1 + hydrogen chloride, Cl	-27.6	-26.9